Proton affinities, calculated (isolated molecules, 298.15 K, ±0.5 kcal/mol)

CCCC(=O)OCOC(C)=O:

ion formed: atom, proton affinity (kcal/mol)
CCCC(=[OH+])OCOC(C)=O: O, 206.6
CCCC(=O)OCOC(C)=[OH+]: O, 206.1

C=CC(O)=CC(C)=O:

C=CC(O)=CC(C)=[OH+]: O, 206.8

CC(=O)OC1CCN(Br)C(=O)C1:

CC(=O)OC1CCN(Br)C(=[OH+])C1: O, 213.3
CC(=[OH+])OC1CCN(Br)C(=O)C1: O, 194.4
CC(=O)[OH+]C1CCN(Br)C(=O)C1: O, 175.3

CN(C)c1ccncc1CN:

CN(C)c1cc[nH+]cc1CN: N, 240.3
C[NH+](C)c1ccncc1CN: N, 232.9
CN(C)c1ccncc1C[NH3+]: N, 228.6

O=C(Cc1ccc(Cl)cc1)OP(=O)(O)O:

O=C(Cc1ccc(Cl)cc1)OP(O)(O)=[OH+]: O, 202.3
O=P(O)(O)OC(=[OH+])Cc1ccc(Cl)cc1: O, 198.4

O=C(NC(O)C1CC1)c1ccccc1:

OC(NC(=[OH+])c1ccccc1)C1CC1: O, 215.3

O=C(OCC(F)(F)F)c1cccc(C(F)(F)F)c1:

[OH+]=C(OCC(F)(F)F)c1cccc(C(F)(F)F)c1: O, 188.9

C#CC(C)CCC(N)=O:

C#CC(C)CCC(N)=[OH+]: O, 214.7

CN(C)c1[nH]nnc1N:

CN(C)c1[nH]n[nH+]c1N: N, 225.8
CN(C)c1[nH][nH+]nc1N: N, 223.3
C[NH+](C)c1[nH]nnc1N: N, 212.3
CN(C)c1[nH]nnc1[NH3+]: N, 209.8

C=CC(N=C=O)c1ccncc1:

C=CC(N=C=O)c1cc[nH+]cc1: N, 224.8
C=CC([NH+]=C=O)c1ccncc1: N, 188.6
C=CC(N=C=[OH+])c1ccncc1: O, 173.6